# Conformers (computed, gas phase, atoms numbered as in the SMILES, hydrogens last, machine-learned potential, ±0.1 kcal/mol)

## C=C(CO/C=C/B(O)O)OC(C)=O

conformer: shape | ΔE (kcal/mol)
1: C1-C2-C3-O4 -3°; C2-C3-O4-C5 179°; C3-O4-C5-C6 0°; C5-C6-B7-O8 178°; C6-B7-O8-H20 0° | 0.00
2: C1-C2-C3-O4 -31°; C2-C3-O4-C5 -75°; C3-O4-C5-C6 3°; C5-C6-B7-O8 3°; C6-B7-O8-H20 2° | 1.19
3: C1-C2-C3-O4 -1°; C2-C3-O4-C5 180°; C3-O4-C5-C6 0°; C5-C6-B7-O8 180°; C6-B7-O8-H20 180° | 2.44
4: C1-C2-C3-O4 -27°; C2-C3-O4-C5 -75°; C3-O4-C5-C6 3°; C5-C6-B7-O8 -3°; C6-B7-O8-H20 -1° | 3.53

## C=C(C)[C@H]1CC[C@@H](Cl)C1=O

conformer: shape; ΔE (kcal/mol)
1: C1-C2-C4-C5 116°; 0.00
2: C1-C2-C4-C5 -10°; 0.70
3: C1-C2-C4-C5 -9°; 1.07
4: C1-C2-C4-C5 125°; 1.75

## CS(=O)(=O)CC(=O)SCOC(F)(F)F

conformer: shape | ΔE (kcal/mol)
1: C1-S2-C5-C6 69°; S2-C5-C6-O7 -67°; C5-C6-S8-C9 178°; C6-S8-C9-O10 -104°; S8-C9-O10-C11 88° | 0.00
2: C1-S2-C5-C6 -70°; S2-C5-C6-O7 69°; C5-C6-S8-C9 -179°; C6-S8-C9-O10 84°; S8-C9-O10-C11 -177° | 0.38
3: C1-S2-C5-C6 -65°; S2-C5-C6-O7 74°; C5-C6-S8-C9 179°; C6-S8-C9-O10 -86°; S8-C9-O10-C11 172° | 0.84
4: C1-S2-C5-C6 71°; S2-C5-C6-O7 -69°; C5-C6-S8-C9 -178°; C6-S8-C9-O10 -171°; S8-C9-O10-C11 99° | 2.24
5: C1-S2-C5-C6 169°; S2-C5-C6-O7 -115°; C5-C6-S8-C9 175°; C6-S8-C9-O10 -83°; S8-C9-O10-C11 178° | 3.32

## CC(=O)OC/C=C/C(=O)Cc1ccccc1

1: C1-C2-O4-C5 -179°; C2-O4-C5-C6 -178°; O4-C5-C6-C7 -1°; C6-C7-C8-O9 -4°; C7-C8-C10-C11 62° | 0.00
2: C1-C2-O4-C5 180°; C2-O4-C5-C6 178°; O4-C5-C6-C7 1°; C6-C7-C8-O9 4°; C7-C8-C10-C11 -57° | 0.00
3: C1-C2-O4-C5 180°; C2-O4-C5-C6 -76°; O4-C5-C6-C7 -119°; C6-C7-C8-O9 -180°; C7-C8-C10-C11 78° | 0.02
4: C1-C2-O4-C5 180°; C2-O4-C5-C6 178°; O4-C5-C6-C7 0°; C6-C7-C8-O9 -176°; C7-C8-C10-C11 -76° | 0.26
5: C1-C2-O4-C5 -180°; C2-O4-C5-C6 -176°; O4-C5-C6-C7 -129°; C6-C7-C8-O9 178°; C7-C8-C10-C11 76° | 0.58

## CC(=O)OC/C=C\C(=O)Cc1ccccc1

1: C1-C2-O4-C5 178°; C2-O4-C5-C6 76°; O4-C5-C6-C7 176°; C6-C7-C8-O9 -2°; C7-C8-C10-C11 70° | 0.00
2: C1-C2-O4-C5 179°; C2-O4-C5-C6 78°; O4-C5-C6-C7 167°; C6-C7-C8-O9 8°; C7-C8-C10-C11 -68° | 0.08
3: C1-C2-O4-C5 -179°; C2-O4-C5-C6 -180°; O4-C5-C6-C7 179°; C6-C7-C8-O9 2°; C7-C8-C10-C11 -66° | 0.34
4: C1-C2-O4-C5 -179°; C2-O4-C5-C6 178°; O4-C5-C6-C7 -180°; C6-C7-C8-O9 1°; C7-C8-C10-C11 -64° | 0.35
5: C1-C2-O4-C5 -179°; C2-O4-C5-C6 -177°; O4-C5-C6-C7 177°; C6-C7-C8-O9 4°; C7-C8-C10-C11 -66° | 0.38

## CC(C)(C)C[C@H](O)S(C)(=O)=O

1: C1-C2-C5-C6 61°; C2-C5-C6-O7 -80°; C5-C6-O7-H24 -174°; C5-C6-S8-C9 54° | 0.00
2: C1-C2-C5-C6 -54°; C2-C5-C6-O7 -75°; C5-C6-O7-H24 -173°; C5-C6-S8-C9 55° | 0.04
3: C1-C2-C5-C6 -61°; C2-C5-C6-O7 -76°; C5-C6-O7-H24 -58°; C5-C6-S8-C9 -175° | 0.41
4: C1-C2-C5-C6 -85°; C2-C5-C6-O7 -168°; C5-C6-O7-H24 -173°; C5-C6-S8-C9 47°; hydrogen bond O7-H···O10 2.18 Å | 2.44